Vibrations, calculated (isolated molecules, harmonic)

O=[N+]([O-])OCCS, C2H5NO3S

Vibrational wavenumbers, cm⁻¹: 69, 74, 134, 226, 248, 330, 388, 613, 665, 735, 773, 788, 872, 886, 1006, 1087, 1109, 1246, 1274, 1316, 1333, 1406, 1483, 1488, 1705, 2705, 3084, 3098, 3142, 3164
Zero-point energy: 52.1 kcal/mol
Entropy at 298.15 K (vibrations below 60 cm^-1 counted as 60): 368.0 J/(mol K)
Rotational constants (GHz): 7.293, 0.928, 0.875

CC(=O)/C=C(\O)CCCl, C6H9ClO2

Vibrational wavenumbers, cm⁻¹: 35, 59, 68, 132, 156, 191, 269, 361, 376, 396, 513, 593, 637, 698, 701, 788, 872, 933, 953, 953, 980, 1013, 1050, 1061, 1177, 1188, 1237, 1269, 1333, 1378, 1395, 1413, 1465, 1471, 1480, 1485, 1492, 1661, 1704, 3042, 3049, 3104, 3120, 3122, 3167, 3170, 3180, 3222
Zero-point energy: 90.2 kcal/mol
Entropy at 298.15 K (vibrations below 60 cm^-1 counted as 60): 418.7 J/(mol K)
Rotational constants (GHz): 2.534, 0.678, 0.623